Isomers of C9H14O3S, calculated (gas phase, 298.15 K, machine-learned potential, ±0.2 kcal/mol)

| isomer | enthalpy above the lowest of these (kcal/mol) |
| --- | --- |
| C=C[C@H](OC/C=C\SC)C(=O)OC | 0.4 |
| C=C[C@H](OC/C=C/SC)C(=O)OC | 0.0 |